A distorted molecule: calculated positions (Å) and forces (kJ/mol/Å, ±0.9); atoms in the order of the SMILES, hydrogens last

# N#CC[C@H]1C[C@H]1/C=C/C(F)F

Energy above the relaxed shape: 587.6 kJ/mol

atom,x (Å),y (Å),z (Å),Fx (kJ/mol/Å),Fy (kJ/mol/Å),Fz (kJ/mol/Å)
N1,0.161,1.369,3.352,-524.6,-25.2,-753.3
C2,-0.593,1.292,2.307,676.4,40.3,979.7
C3,-1.441,0.851,1.321,-213.0,151.9,-687.1
C4,-1.309,-0.677,0.824,-591.9,332.9,1271.9
C5,-1.539,-1.184,-0.375,-401.2,-58.2,-1006.7
C6,-0.274,-1.403,0.251,377.9,164.3,-85.8
C7,0.902,-0.627,-0.046,250.2,231.4,80.9
C8,1.049,0.010,-1.190,-118.3,91.3,-395.4
C9,2.228,0.854,-1.416,312.9,-310.4,-198.5
F10,2.128,2.039,-1.808,-232.5,469.2,-49.8
F11,3.151,0.444,-2.576,-153.6,-122.1,164.6
H12,-1.123,1.430,0.292,-19.0,-89.3,205.8
H13,-2.521,1.433,1.341,212.4,-227.3,45.9
H14,-1.970,-1.238,1.846,203.1,103.5,-294.3
H15,-1.764,-0.397,-1.365,131.2,-199.9,273.3
H16,-2.184,-2.034,-0.630,17.6,30.1,73.0
H17,0.086,-2.216,0.702,9.7,-367.8,151.3
H18,1.720,-0.286,0.789,-207.6,-147.1,-171.7
H19,0.287,-0.003,-2.127,172.2,-29.8,238.9
H20,2.908,0.822,-0.627,98.3,-37.5,157.2